Computed enthalpies of homolysis of CC(C)C(Cc1ccccc1)=NO (isolated molecules, 298.15 K, some bonds left out, from a machine-learned potential, ±0.6 kcal/mol)

bond	radicals formed	enthalpy of homolysis (kcal/mol)
N-O	CC(C)C(=[N])Cc1ccccc1 + hydroxyl radical, [OH]	61.1
C-C	methyl radical, [CH3] + C[CH]C(Cc1ccccc1)=NO	75.7
C-C	CC(C)[C]=NO + benzyl radical, [CH2]c1ccccc1	83.7
O-H	CC(C)C(Cc1ccccc1)=N[O] + hydrogen atom, [H]	84.3
C-H	CC(C)C([CH]c1ccccc1)=NO + hydrogen atom, [H]	87.2
C-C	[CH2]C(=NO)C(C)C + phenyl radical, [c]1ccccc1	90.4
C-C	isopropyl radical, C[CH]C + ON=[C]Cc1ccccc1	95.2
C-H	[CH2]C(C)C(Cc1ccccc1)=NO + hydrogen atom, [H]	101.5
C-H	CC(C)C(Cc1c[c]ccc1)=NO + hydrogen atom, [H]	112.4
C-H	CC(C)C(Cc1[c]cccc1)=NO + hydrogen atom, [H]	112.5
C-H	CC(C)C(Cc1cc[c]cc1)=NO + hydrogen atom, [H]	112.9